# Calculated bond dissociation enthalpies (isolated molecules, 298.15 K, from a machine-learned potential, ±0.5 kcal/mol)

## C[Si](C)(C)c1cccc(-c2ccc(Cl)cc2)c1

bond	radicals formed	bond dissociation enthalpy (kcal/mol)
C-Si	[CH3] + C[Si](C)c1cccc(-c2ccc(Cl)cc2)c1	91.4
C-Si	C[Si](C)C + Clc1ccc(-c2c[c]ccc2)cc1	103.3
C-C	C[Si](C)(C)c1c[c]ccc1 + Clc1cc[c]cc1	118.5
C-Cl	C[Si](C)(C)c1cccc(-c2cc[c]cc2)c1 + [Cl]	97.2
C-H	[CH2][Si](C)(C)c1cccc(-c2ccc(Cl)cc2)c1 + [H]	101.4
C-H	C[Si](C)(C)c1[c]ccc(-c2ccc(Cl)cc2)c1 + [H]	111.1
C-H	C[Si](C)(C)c1c[c]cc(-c2ccc(Cl)cc2)c1 + [H]	112.2
C-H	C[Si](C)(C)c1cc[c]c(-c2ccc(Cl)cc2)c1 + [H]	112.3
C-H	C[Si](C)(C)c1cccc(-c2[c]cc(Cl)cc2)c1 + [H]	112.7
C-H	C[Si](C)(C)c1cccc(-c2c[c]c(Cl)cc2)c1 + [H]	114.3
C-H	C[Si](C)(C)c1[c]c(-c2ccc(Cl)cc2)ccc1 + [H]	110.4

## CC(C)c1ccc(N)nn1

bond	radicals formed	bond dissociation enthalpy (kcal/mol)
C-C	[CH3] + C[CH]c1ccc(N)nn1	77.0
C-C	C[CH]C + Nc1cc[c]nn1	99.5
C-N	CC(C)c1cc[c]nn1 + [NH2]	105.5
C-H	[CH2]C(C)c1ccc(N)nn1 + [H]	101.5
C-H	C[C](C)c1ccc(N)nn1 + [H]	86.5
C-H	CC(C)c1[c]cc(N)nn1 + [H]	110.4
C-H	CC(C)c1c[c]c(N)nn1 + [H]	110.3
N-H	CC(C)c1ccc([NH])nn1 + [H]	95.0

## O=C(OC(F)F)c1cccc2ccccc12

bond	radicals formed	bond dissociation enthalpy (kcal/mol)
C-O	O=[C]c1cccc2ccccc12 + [O]C(F)F	99.8
C-O	[O]C(=O)c1cccc2ccccc12 + F[CH]F	97.3
C-F	O=C(O[CH]F)c1cccc2ccccc12 + [F]	124.0
C-C	O=[C]OC(F)F + [c]1cccc2ccccc12	106.7
C-H	O=C(O[C](F)F)c1cccc2ccccc12 + [H]	105.7
C-H	O=C(OC(F)F)c1[c]ccc2ccccc12 + [H]	113.2
C-H	O=C(OC(F)F)c1c[c]cc2ccccc12 + [H]	113.5
C-H	O=C(OC(F)F)c1cc[c]c2ccccc12 + [H]	113.1
C-H	O=C(OC(F)F)c1cccc2[c]cccc12 + [H]	113.3
C-H	O=C(OC(F)F)c1cccc2c[c]ccc12 + [H]	113.0
C-H	O=C(OC(F)F)c1cccc2cc[c]cc12 + [H]	112.7
C-H	O=C(OC(F)F)c1cccc2ccc[c]c12 + [H]	112.2

## O=C(O)C1CCCCc2cc3nn[nH]c3nc21

bond	radicals formed	bond dissociation enthalpy (kcal/mol)
C-O	O=[C]C1CCCCc2cc3nn[nH]c3nc21 + [OH]	108.7
C-C	O=[C]O + [CH]1CCCCc2cc3nn[nH]c3nc21	80.9
O-H	[O]C(=O)C1CCCCc2cc3nn[nH]c3nc21 + [H]	109.1
C-H	O=C(O)[C]1CCCCc2cc3nn[nH]c3nc21 + [H]	85.9
C-H	O=C(O)C1[CH]CCCc2cc3nn[nH]c3nc21 + [H]	98.6
C-H	O=C(O)C1C[CH]CCc2cc3nn[nH]c3nc21 + [H]	98.7
C-H	O=C(O)C1CC[CH]Cc2cc3nn[nH]c3nc21 + [H]	98.6
C-H	O=C(O)C1CCC[CH]c2cc3nn[nH]c3nc21 + [H]	92.7
C-H	O=C(O)C1CCCCc2[c]c3nn[nH]c3nc21 + [H]	114.0
N-H	O=C(O)C1CCCCc2cc3c(nc21)[N]N=N3 + [H]	107.8

## CCc1cc(O)ccn1

bond	radicals formed	bond dissociation enthalpy (kcal/mol)
C-C	[CH3] + [CH2]c1cc(O)ccn1	79.4
C-C	[CH2]C + Oc1c[c]ncc1	99.0
C-O	CCc1c[c]ccn1 + [OH]	112.3
C-H	[CH2]Cc1cc(O)ccn1 + [H]	101.9
C-H	C[CH]c1cc(O)ccn1 + [H]	88.0
C-H	CCc1[c]c(O)ccn1 + [H]	113.3
O-H	CCc1cc([O])ccn1 + [H]	93.9
C-H	CCc1cc(O)[c]cn1 + [H]	114.2
C-H	CCc1cc(O)c[c]n1 + [H]	106.9

## CS(=O)(=O)NCC#N

bond	radicals formed	bond dissociation enthalpy (kcal/mol)
C-S	[CH3] + N#CCN[S](=O)=O	76.2
N-S	C[S](=O)=O + N#CC[NH]	74.5
C-N	CS([NH])(=O)=O + [CH2]C#N	77.1
C-C	[CH2]NS(C)(=O)=O + [C]#N	111.7
C-H	[CH2]S(=O)(=O)NCC#N + [H]	103.9
N-H	CS(=O)(=O)[N]CC#N + [H]	101.9
C-H	CS(=O)(=O)N[CH]C#N + [H]	87.1

## FC(F)Cc1ccccc1Br

bond	radicals formed	bond dissociation enthalpy (kcal/mol)
C-F	[F] + F[CH]Cc1ccccc1Br	121.6
C-C	F[CH]F + [CH2]c1ccccc1Br	83.9
C-C	[CH2]C(F)F + Brc1[c]cccc1	106.6
C-Br	FC(F)Cc1[c]cccc1 + [Br]	83.0
C-H	F[C](F)Cc1ccccc1Br + [H]	102.3
C-H	FC(F)[CH]c1ccccc1Br + [H]	92.1
C-H	FC(F)Cc1[c]cccc1Br + [H]	113.1
C-H	FC(F)Cc1c[c]ccc1Br + [H]	113.5
C-H	FC(F)Cc1cc[c]cc1Br + [H]	113.2
C-H	FC(F)Cc1ccc[c]c1Br + [H]	113.9